## Isomers, computed (isolated molecules, 298.15 K)

### C9H9NO (±2 kJ/mol)

isomer,ΔH relative to the lowest isomer listed (kJ/mol)
O=C1C[C@H](c2ccccc2)N1,0
O=C1NC[C@H]1c1ccccc1,9
C#C[C@H]1C[C@H](C#N)CCC1=O,160
C#C[C@H]1CCC(=O)[C@H](C#N)C1,163
C#C[C@H]1CC[C@H](CC#N)C1=O,169
C#CC[C@H]1C(=O)N[C@H]1C#CC,330

### C6H9FOS (±0.8 kJ/mol)

isomer,ΔH relative to the lowest isomer listed (kJ/mol)
CS[C@H]1CC[C@H](F)C1=O,0
CS[C@H]1CC[C@@H](F)C1=O,2

### C12H17N (±1 kJ/mol)

isomer,ΔH relative to the lowest isomer listed (kJ/mol)
c1[nH]cc2c1CC[C@H]1CCCC[C@H]21,0
c1[nH]cc2c1CC[C@H]1CCCC[C@@H]21,5